## Geometry and vibrations of CCc1ccc2cccc(C)c2c1, C13H14, computed (gas phase, Å, at the energy minimum)

Harmonic vibrations (cm^-1): 42, 79, 151, 176, 193, 198, 243, 253, 347, 357, 417, 436, 477, 521, 530, 544, 557, 670, 708, 724, 764, 791, 795, 843, 867, 897, 901, 914, 977, 987, 990, 999, 1063, 1076, 1087, 1092, 1096, 1164, 1182, 1222, 1231, 1270, 1285, 1294, 1357, 1371, 1408, 1413, 1416, 1420, 1477, 1491, 1493, 1494, 1504, 1511, 1516, 1549, 1631, 1648, 1677, 3034, 3038, 3039, 3082, 3096, 3117, 3119, 3127, 3165, 3171, 3178, 3181, 3184, 3200
Zero-point energy: 6.293 eV
Entropy at 298.15 K (vibrations below 60 cm^-1 counted as 60): 436.4 J/(mol K)
Rotational constants (GHz): 1.541, 0.561, 0.428

27
C13H14
C 2.23 1.87 -2.46
C 1.38 2.34 -1.28
C 1.01 1.21 -0.37
C 1.98 0.64 0.49
C 1.67 -0.42 1.30
C 0.38 -0.98 1.30
C 0.05 -2.08 2.13
C -1.22 -2.61 2.11
C -2.20 -2.06 1.26
C -1.92 -0.99 0.44
C -2.99 -0.42 -0.46
C -0.61 -0.43 0.44
C -0.26 0.67 -0.38
H 2.50 2.71 -3.10
H 1.68 1.15 -3.06
H 3.15 1.40 -2.12
H 0.48 2.83 -1.64
H 1.94 3.09 -0.71
H 2.98 1.06 0.51
H 2.42 -0.84 1.96
H 0.81 -2.50 2.78
H -1.47 -3.45 2.74
H -3.19 -2.48 1.25
H -2.71 -0.50 -1.51
H -3.17 0.63 -0.25
H -3.92 -0.96 -0.32
H -1.00 1.10 -1.03